# Computed conformers (gas phase, atoms numbered as in the SMILES, hydrogens last, ±0.4 kJ/mol)

## CC(C)(C)N1CC[C@H]2O[C@@H](CNc3nc[nH]n3)C[C@H]2C1

conformer	shape	energy above the lowest (kJ/mol)
1	C1-C2-N5-C6 -59°; O9-C10-C11-N12 -58°; C10-C11-N12-C13 -76°; C11-N12-C13-N14 -27°; C2 on N5 equatorial; O9 on C8 axial; C18 on C19 equatorial	0.0
2	C1-C2-N5-C6 -63°; O9-C10-C11-N12 -172°; C10-C11-N12-C13 -166°; C11-N12-C13-N14 -162°; C2 on N5 equatorial; O9 on C8 axial; C18 on C19 equatorial	5.3
3	C1-C2-N5-C6 171°; O9-C10-C11-N12 -173°; C10-C11-N12-C13 -165°; C11-N12-C13-N14 -163°; C2 on N5 equatorial; O9 on C8 axial; C18 on C19 equatorial	5.4
4	C1-C2-N5-C6 177°; O9-C10-C11-N12 -58°; C10-C11-N12-C13 -76°; C11-N12-C13-N14 -27°; C2 on N5 equatorial; O9 on C8 equatorial; C18 on C19 axial	5.5

## CC(C)(C)N1CC[C@H]2O[C@@H](CNc3nc[nH]n3)C[C@@H]2C1

conformer	shape	energy above the lowest (kJ/mol)
1	C1-C2-N5-C6 -56°; O9-C10-C11-N12 60°; C10-C11-N12-C13 174°; C11-N12-C13-N14 161°; C2 on N5 equatorial; O9 on C8 equatorial; C18 on C19 equatorial	0.0
2	C1-C2-N5-C6 65°; O9-C10-C11-N12 61°; C10-C11-N12-C13 170°; C11-N12-C13-N14 -30°; C2 on N5 equatorial; O9 on C8 equatorial; C18 on C19 equatorial	2.2
3	C1-C2-N5-C6 -174°; O9-C10-C11-N12 -55°; C10-C11-N12-C13 -73°; C11-N12-C13-N14 -27°; C2 on N5 equatorial; O9 on C8 equatorial; C18 on C19 equatorial	3.7
4	C1-C2-N5-C6 -56°; O9-C10-C11-N12 -55°; C10-C11-N12-C13 -178°; C11-N12-C13-N14 28°; C2 on N5 equatorial; O9 on C8 equatorial; C18 on C19 equatorial	3.9
5	C1-C2-N5-C6 -59°; O9-C10-C11-N12 -170°; C10-C11-N12-C13 -94°; C11-N12-C13-N14 168°; C2 on N5 equatorial; O9 on C8 equatorial; C18 on C19 equatorial	8.3